**Enthalpies of isomers, calculated (gas phase, 298.15 K)**

**C4H6O2 (±0.007 eV)**

isomer,relative enthalpy (eV)
O=C[C@@H]1C[C@H]1O,0.065
O=C[C@@H]1C[C@@H]1O,0.000

**C7H9NO3 (±0.02 eV)**

isomer,relative enthalpy (eV)
C#C[C@@H]1CN(C(=O)O)CCO1,0.790
C=CCOC(=O)OCCC#N,0.000
C#CN1CCO[C@@H](C(=O)O)C1,1.417
C=C(C)COC(=O)OCC#N,0.100

**C5H9F3N2 (±0.009 eV)**

isomer,relative enthalpy (eV)
NCC/C=N\CC(F)(F)F,0.152
NCC/C=N/CC(F)(F)F,0.000

**C13H18N4O4S (±0.014 eV)**

isomer,relative enthalpy (eV)
C=C[C@@H]1[C@@H](/C=N\O)[C@@H]1S(=O)(=O)N(C=C)c1cc(CCO)[nH]n1,0.027
C=C[C@@H]1[C@@H](/C=N\O)[C@H]1S(=O)(=O)N(C=C)c1cc(CCO)[nH]n1,0.000
C=C[C@@H]1[C@@H](/C=N/O)[C@@H]1S(=O)(=O)N(C=C)c1cc(CCO)[nH]n1,0.001
C=C[C@@H]1[C@@H](/C=N/O)[C@H]1S(=O)(=O)N(C=C)c1cc(CCO)[nH]n1,0.092